Conformers (computed, gas phase, atoms numbered as in the SMILES, hydrogens last, ±0.1 kcal/mol)

**COC(=O)C1=CCC[C@@H]1CC(C)=O**

conformer: shape | energy above the lowest (kcal/mol)
- 1: C1-O2-C3-O4 0°; O2-C3-C5-C6 11°; C8-C9-C10-C11 67°; C9-C10-C11-C12 -177° | 0.00
- 2: C1-O2-C3-O4 0°; O2-C3-C5-C6 -4°; C8-C9-C10-C11 72°; C9-C10-C11-C12 87° | 0.27
- 3: C1-O2-C3-O4 1°; O2-C3-C5-C6 -3°; C8-C9-C10-C11 -62°; C9-C10-C11-C12 -106° | 0.52
- 4: C1-O2-C3-O4 -1°; O2-C3-C5-C6 -1°; C8-C9-C10-C11 -76°; C9-C10-C11-C12 -158° | 0.76
- 5: C1-O2-C3-O4 -1°; O2-C3-C5-C6 -163°; C8-C9-C10-C11 66°; C9-C10-C11-C12 -171° | 1.10

**C#CC/C=N/CBr**

- 1: C2-C3-C4-N5 131°; C4-N5-C6-Br7 -111° | 0.00
- 2: C2-C3-C4-N5 137°; C4-N5-C6-Br7 -106° | 0.05
- 3: C2-C3-C4-N5 130°; C4-N5-C6-Br7 113° | 0.21
- 4: C2-C3-C4-N5 -2°; C4-N5-C6-Br7 110° | 1.62
- 5: C2-C3-C4-N5 1°; C4-N5-C6-Br7 179° | 4.45